**Calculated enthalpies of isomers (isolated molecules, 298.15 K)**

C13H11Cl (±0.03 eV):

| isomer | ΔH relative to the lowest isomer listed (eV) |
| --- | --- |
| C#CC[C@@H]1C=C(c2ccc(Cl)cc2)C1 | 2.500 |
| Clc1cccc2ccc(C3CC3)cc12 | 0.000 |
| CC#C/C=C\C=C\c1ccc(Cl)cc1 | 1.791 |
| Clc1ccc2cccc(C3CC3)c2c1 | 0.029 |

C7ClF8NO2S (±0.013 eV):

| isomer | ΔH relative to the lowest isomer listed (eV) |
| --- | --- |
| FC(F)(F)O[C@@]1(F)Sc2c(noc2Cl)[C@]1(F)C(F)(F)F | 0.000 |
| FC(F)(F)O[C@@]1(F)Sc2c(noc2Cl)[C@@]1(F)C(F)(F)F | 0.006 |